## Enthalpies of isomers (calculated, gas phase, 298.15 K)

### C11H15FO3 (±3 kJ/mol)

isomer: ΔH relative to the lowest isomer listed (kJ/mol)
- COCC(OC)(OC)c1ccc(F)cc1: 42
- COc1ccc(C(CF)(OC)OC)cc1: 36
- COC(CCF)(OC)Oc1ccccc1: 0

### C7H16BrNOSi (±2 kJ/mol)

- CN(C[Si](C)(C)C)C(=O)CBr: 37
- CN(CBr)C(=O)C[Si](C)(C)C: 0

### C17H26N4OS2 (±1.4 kJ/mol)

- CC(C)c1nc(C(N)=O)ccc1NC[C@H]1CS[C@H]2CSCN[C@H]2C1: 25
- CC(C)c1nc(C(N)=O)ccc1NC[C@H]1CS[C@@H]2CSCN[C@@H]2C1: 7
- CC(C)c1nc(C(N)=O)ccc1NC[C@H]1CS[C@H]2CSCN[C@@H]2C1: 3
- CC(C)c1nc(C(N)=O)ccc1NC[C@H]1CS[C@@H]2CSCN[C@H]2C1: 0

### C13H13NO4 (±1.2 kJ/mol)

- C=C[C@H](O/C=C/c1ccc([N+](=O)[O-])cc1)[C@H]1CO1: 5
- C=C[C@H](O/C=C/c1ccc([N+](=O)[O-])cc1)[C@@H]1CO1: 5
- C=C[C@H](O/C=C\c1ccc([N+](=O)[O-])cc1)[C@H]1CO1: 1
- C=C[C@H](O/C=C\c1ccc([N+](=O)[O-])cc1)[C@@H]1CO1: 0